Bond lengths and angles, computed (isolated molecules, atoms numbered as in the SMILES, hydrogens last)

**Clc1ccc(/C=C/[C@H]2C[C@H]2[C@@H]2CO2)cc1**

| bond | length (Å) |
| --- | --- |
| Cl1-C2 | 1.732 |
| C2:C3 | 1.386 |
| C3:C4 | 1.390 |
| C4:C5 | 1.397 |
| C5-C6 | 1.466 |
| C6=C7 | 1.340 |
| C7-C8 | 1.472 |
| C8-C9 | 1.512 |
| C9-C10 | 1.498 |
| C10-C11 | 1.490 |
| C11-C12 | 1.463 |
| C12-O13 | 1.436 |
| C5:C14 | 1.401 |
| C14:C15 | 1.386 |
| C15:C2 | 1.390 |
| C10-C8 | 1.517 |
| O13-C11 | 1.427 |

| angle | value (degrees) |
| --- | --- |
| Cl1-C2-C3 | 119.7 |
| Cl1-C2-C15 | 119.5 |
| C3-C2-C15 | 120.8 |
| C2-C3-C4 | 119.0 |
| C3-C4-C5 | 121.6 |
| C4-C5-C6 | 119.2 |
| C4-C5-C14 | 118.0 |
| C6-C5-C14 | 122.8 |
| C5-C6-C7 | 125.7 |
| C6-C7-C8 | 123.1 |
| C7-C8-C9 | 120.0 |
| C7-C8-C10 | 123.2 |
| C9-C8-C10 | 59.3 |
| C8-C9-C10 | 60.5 |

**Clc1ccc(/C=C/[C@H]2C[C@@H]2[C@@H]2CO2)cc1**

| bond | length (Å) |
| --- | --- |
| Cl1-C2 | 1.731 |
| C2:C3 | 1.387 |
| C3:C4 | 1.389 |
| C4:C5 | 1.397 |
| C5-C6 | 1.467 |
| C6=C7 | 1.339 |
| C7-C8 | 1.477 |
| C8-C9 | 1.501 |
| C9-C10 | 1.499 |
| C10-C11 | 1.488 |
| C11-C12 | 1.462 |
| C12-O13 | 1.432 |
| C5:C14 | 1.400 |
| C14:C15 | 1.386 |
| C15:C2 | 1.390 |
| C10-C8 | 1.514 |
| O13-C11 | 1.428 |

| angle | value (degrees) |
| --- | --- |
| Cl1-C2-C3 | 119.7 |
| Cl1-C2-C15 | 119.5 |
| C3-C2-C15 | 120.8 |
| C2-C3-C4 | 119.1 |
| C3-C4-C5 | 121.5 |
| C4-C5-C6 | 119.2 |
| C4-C5-C14 | 118.0 |
| C6-C5-C14 | 122.8 |
| C5-C6-C7 | 125.7 |
| C6-C7-C8 | 125.4 |
| C7-C8-C9 | 122.6 |
| C7-C8-C10 | 119.7 |
| C9-C8-C10 | 59.6 |
| C8-C9-C10 | 60.6 |